## Reaction enthalpies from bond strengths (calculated, gas phase, 298.15 K, bond dissociation enthalpies in kcal/mol, machine-learned potential, ±0.6 kcal/mol)

C=CC(OC=CC(N)=O)c1ccco1 + hydrogen ([H][H]) → 2-allylfuran (C=CCc1ccco1) + NC(=O)C=CO; broken C-O in C=CC(OC=CC(N)=O)c1ccco1 38.4, H-H in hydrogen ([H][H]) 104.1; formed C-H in 2-allylfuran (C=CCc1ccco1) 75.4, O-H in NC(=O)C=CO 92.6; ΔH 142.5 - 168.0 = -25.5 kcal/mol